Computed enthalpies of isomers of C10H19N3O2S (isolated molecules, 298.15 K, ±1.1 kJ/mol):

isomer	ΔH relative to the lowest isomer listed (kJ/mol)
N#C[C@@H]1CSC[C@@H]1[C@@H](CN)O[C@H](N)CCO	0.0
N#C[C@@H]1CSC[C@H]1[C@@H](CN)O[C@@H](N)CCO	0.1
N#C[C@@H]1CSC[C@@H]1[C@H](CN)O[C@H](N)CCO	3.7
N#C[C@@H]1CSC[C@@H]1[C@H](CN)O[C@@H](N)CCO	11.7